# Reaction enthalpies from bond strengths (calculated, isolated molecules, 298.15 K, bond dissociation enthalpies in kcal/mol, ±0.6 kcal/mol)

COCC(=O)CC(O)C#N + N → COCN + N#CC(O)CC=O
Broken: C-C in COCC(=O)CC(O)C#N 82.0, N-H in N 107.2
Formed: C-N in COCN 87.9, C-H in N#CC(O)CC=O 90.8
ΔH = 189.2 - 178.7 = 10.5 kcal/mol

COc1ccc(C(O)CC(=O)CCCO)cc1 + O → O=C(CO)CCCO + COc1ccc(CO)cc1
Broken: C-C in COc1ccc(C(O)CC(=O)CCCO)cc1 72.2, O-H in O 118.6
Formed: C-O in O=C(CO)CCCO 90.7, C-H in COc1ccc(CO)cc1 83.8
ΔH = 190.8 - 174.5 = 16.3 kcal/mol